Calculated enthalpies of isomers (gas phase, 298.15 K, ±0.01 eV)

**C15H20O2**

| isomer | ΔH relative to the lowest isomer listed (eV) |
| --- | --- |
| COC(=O)C/C=C/c1cccc(C(C)(C)C)c1 | 0.000 |
| COC(=O)C/C=C\c1cccc(C(C)(C)C)c1 | 0.033 |

**C12H20O**

| isomer | ΔH relative to the lowest isomer listed (eV) |
| --- | --- |
| OCC[C@H]1CCC=C[C@H]1C1CCC1 | 0.000 |
| OCC[C@H]1CCC=C[C@@H]1C1CCC1 | 0.005 |

**C9H14BNO5S**

| isomer | ΔH relative to the lowest isomer listed (eV) |
| --- | --- |
| C[C@H](O)C(=O)Nc1cscc1C[C@@H](O)B(O)O | 0.000 |
| C[C@H](O)C(=O)Nc1cscc1C[C@H](O)B(O)O | 0.141 |

**C7H14N2O2S2**

| isomer | ΔH relative to the lowest isomer listed (eV) |
| --- | --- |
| C=C[C@]1(CC)CS[C@H](S(N)(=O)=O)N1 | 0.000 |
| C=C[C@]1(CC)CS[C@@H](S(N)(=O)=O)N1 | 0.048 |

**C2H3BN4O3S**

| isomer | ΔH relative to the lowest isomer listed (eV) |
| --- | --- |
| O/N=C\OB(O)c1nnsn1 | 0.000 |
| O/N=C/OB(O)c1nnsn1 | 0.050 |

**C12H15FSi**

| isomer | ΔH relative to the lowest isomer listed (eV) |
| --- | --- |
| Fc1ccc([C@H]2CCC=C[C@@H]2[SiH3])cc1 | 0.000 |
| Fc1ccc([C@H]2CCC=C[C@H]2[SiH3])cc1 | 0.012 |